Enthalpies of isomers (calculated, gas phase, 298.15 K, machine-learned potential, ±1.3 kJ/mol):

C14H22N2OS2

isomer	enthalpy above the lowest of these (kJ/mol)
C#C[C@@H]1SCC[C@@H]1C(=O)[C@@H]([C@H]1CNCSC1)N(C)C	0.0
C#C[C@@H]1SCC[C@@H]1C(=O)[C@H]([C@H]1CNCSC1)N(C)C	2.2
C#C[C@@H]1SCC[C@@H]1C(=O)[C@H]([C@@H]1CNCSC1)N(C)C	3.6
C#C[C@@H]1SCC[C@@H]1C(=O)[C@@H]([C@@H]1CNCSC1)N(C)C	14.3

C18H34N4SSi

isomer	enthalpy above the lowest of these (kJ/mol)
C[Si](C)(C)[C@@H]1CN[C@@H]2CCCC[C@@H]2[C@@H]1/N=N/[C@@H]1CC[C@H]2SCN[C@@H]12	0.0
C[Si](C)(C)[C@@H]1CN[C@@H]2CCCC[C@@H]2[C@@H]1/N=N/[C@H]1CC[C@H]2SCN[C@@H]12	4.2
C[Si](C)(C)[C@@H]1CN[C@@H]2CCCC[C@@H]2[C@@H]1/N=N/[C@H]1CC[C@H]2SCN[C@H]12	10.6

C6H10O2S

isomer	enthalpy above the lowest of these (kJ/mol)
CSCC(=O)CC(C)=O	0.0
O=C(O)CSCC1CC1	23.1
C1OC[C@@H]2SCC[C@@H]2O1	35.5
COC(=O)[C@@H]1C[C@H]1SC	47.8
C=C/C=C/CS(C)(=O)=O	105.3
C=CCOC(=S)CCO	107.5
CS[C@@H]1O[C@H]1CC(C)=O	108.4
C=COCC(=C)[S@@](C)=O	218.1

C10H12OS

isomer	enthalpy above the lowest of these (kJ/mol)
CO[C@@H]1C[C@@H]1/C=C/c1cccs1	0.0
CO[C@@H]1C[C@H]1/C=C/c1cccs1	3.6
CO[C@@H]1C[C@H]1/C=C\c1cccs1	5.5
CO[C@@H]1C[C@@H]1/C=C\c1cccs1	7.2